Tree of single atoms of H, O and Si, Si4H4O4, calculated

Start (Å):
Si -0.04 -0.01 -0.13
O -0.02 1.40 -0.06
H -0.00 2.86 -0.03
Si -0.07 4.29 -0.03
O -0.06 5.71 -0.03
H -0.05 7.15 -0.01
Si -3.11 3.01 0.02
O -1.50 2.54 0.03
H 1.59 2.56 -0.09
Si 3.13 3.12 0.06
O -2.08 5.63 -0.02
H 1.96 5.66 -0.09

Relaxed: Si4H4O4
Energy released: 23.7 eV, ±2%